Electron affinities of radicals, calculated (isolated molecules, 298.15 K, from a machine-learned potential, ±0.03 eV)

radical: anion | electron affinity (eV)
- Cc1ccc(C[C](C#N)C(C)(C)C)cc1: Cc1ccc(C[C-](C#N)C(C)(C)C)cc1 | 1.468
- Cc1ccc(C[C](C#N)CO)cc1: Cc1ccc(C[C-](C#N)CO)cc1 | 1.880
- Cc1ccc(C[C](C#N)c2ccc(F)cc2)cc1: Cc1ccc(C[C-](C#N)c2ccc(F)cc2)cc1 | 2.055
- Cc1ccc(CC(C#N)C[O])cc1: Cc1ccc(CC(C#N)C[O-])cc1 | 2.712